# Geometry, calculated (isolated molecules, Å, at the energy minimum)

27
C12H14O
C 2.6980 -0.1448 -1.7831
H 1.9795 3.4813 2.3522
H -1.8036 -1.7740 1.1888
H -5.1243 -2.1903 -0.0545
C 1.7699 1.6250 1.3076
C -4.0925 -1.9968 0.2186
C -0.3461 0.1251 -1.8340
H 0.6926 1.5067 1.3317
H 0.5404 -1.0714 1.1955
H -3.5765 -2.9441 0.3844
C 2.4688 1.0295 0.3331
C -2.2153 -0.9473 -0.7614
H -2.3144 -0.0370 -2.6913
O -3.5276 -1.2893 -0.8670
H 0.0652 0.6626 -2.6776
C -1.4126 -1.2374 0.3384
C 0.4790 -0.1571 -0.7400
H 3.5458 1.1653 0.3067
H -4.0638 -1.4040 1.1347
C 1.9120 0.2258 -0.7578
C -0.0783 -0.8353 0.3402
C 2.3860 2.4693 2.3752
C -1.6755 -0.2605 -1.8490
H 2.3141 -0.7451 -2.5953
H 3.4663 2.5313 2.2540
H 3.7389 0.1468 -1.8166
H 2.1741 2.0657 3.3664

Structure: C=C(/C=C/C)c1ccc(OC)cc1

30
C13H12N2O3
C -4.2862 0.3691 -1.1674
C -1.9824 -0.2167 -1.3895
H -3.8208 -1.8087 -3.7216
H -5.6195 -0.5567 -2.5720
C 3.0720 -0.5360 1.9258
C -3.5865 -1.1648 -2.8863
N 4.8323 0.7452 2.1501
H -1.4660 -1.5822 -2.9451
H 2.9688 2.6897 1.2504
N 5.1033 -0.3114 2.7663
C 1.3728 1.3120 0.7510
H -2.7187 1.1327 0.1018
H -5.0684 0.9184 -0.6637
O 3.9650 -1.2023 2.6498
C -4.5957 -0.4601 -2.2411
O -1.0169 -0.9713 1.0050
H 0.8547 1.9078 0.0011
C 3.5729 0.6761 1.5986
C 1.1916 -0.1848 0.4313
H 1.8255 -2.1103 1.2159
H 1.0664 -1.0646 2.4025
H 0.9087 1.5157 1.7190
C -2.9724 0.4980 -0.7343
H 1.7175 -0.3952 -0.5024
C -0.2713 -0.4754 0.2076
C 2.8537 1.7042 0.8012
O -0.6407 -0.0671 -1.0337
C 1.7445 -1.0759 1.5486
C -2.2682 -1.0459 -2.4598
H 3.2640 1.7604 -0.2091

Structure: O=C(Oc1ccccc1)[C@H]1CCc2nnoc2C1